One bond to hydrogen stretched or pressed: calculated positions (bohr) and forces (hartree/bohr, ±0.00018); atoms in the order of the SMILES, hydrogens last

molecule	bond	relaxed length (bohr)	length (bohr)	force on H, away from its neighbour (hartree/bohr)	energy above the relaxed shape (hartree)
Cc1ccc([C@H]2C=C2c2ccc(N)cc2)cc1	C3–H21	2.046	1.800	0.1289	0.0139
COCC/C=C/Cl	C4–H13	2.062	1.896	0.0718	0.0054
NC(=O)[C@H](c1ccccc1)c1ccco1	C6–H19	2.044	1.881	0.0754	0.0057
CCC(=O)/C=C\[C@H](O)Cl	C6–H16	2.047	1.883	0.0756	0.0057
C=CCC[C@H](CO)B(O)O	O10–H23	1.806	1.988	-0.0723	0.0073
C=C(S)[C@H]1CO1	C5–H12	2.047	1.801	0.1282	0.0138
CSC1=CCC[C@H]1CC(=O)O	C6–H19	2.058	1.893	0.0721	0.0054

Cc1ccc([C@H]2C=C2c2ccc(N)cc2)cc1:

atom	x (bohr)	y (bohr)	z (bohr)	Fx (hartree/bohr)	Fy (hartree/bohr)	Fz (hartree/bohr)
C1	1.321	-8.565	4.644	0.0003	0.0003	-0.0004
C2	0.698	-6.732	2.565	-0.0021	0.0023	-0.0003
C3	1.842	-6.926	0.201	-0.0845	0.0890	0.0202
C4	1.227	-5.264	-1.738	-0.0021	0.0017	0.0014
C5	-0.552	-3.353	-1.378	0.0005	-0.0004	-0.0003
C6	-1.164	-1.580	-3.480	0.0003	0.0002	-0.0005
C7	-3.735	-0.380	-3.715	0.0005	0.0007	0.0003
C8	-1.935	1.102	-2.936	-0.0009	-0.0007	-0.0002
C9	-0.974	3.463	-1.988	0.0001	-0.0002	-0.0002
C10	1.553	3.656	-1.253	0.0003	0.0004	0.0002
C11	2.517	5.912	-0.333	-0.0008	-0.0004	-0.0002
C12	0.968	8.038	-0.127	-0.0002	0.0003	0.0001
N13	1.952	10.338	0.687	-0.0002	0.0002	-0.0001
C14	-1.567	7.853	-0.864	0.0005	0.0002	0.0002
C15	-2.520	5.597	-1.774	-0.0002	0.0001	-0.0001
C16	-1.692	-3.151	0.990	-0.0002	0.0003	-0.0003
C17	-1.074	-4.814	2.925	0.0004	-0.0008	0.0009
H18	0.828	-7.793	6.486	0.0001	0.0000	-0.0001
H19	3.328	-9.022	4.654	-0.0001	-0.0001	0.0002
H20	0.284	-10.329	4.405	-0.0001	-0.0003	0.0001
H21	3.066	-8.214	-0.087	0.0876	-0.0922	-0.0207
H22	2.142	-5.448	-3.560	0.0002	-0.0001	-0.0002
H23	-0.101	-1.957	-5.202	-0.0001	0.0000	0.0003
H24	-5.689	-0.722	-4.140	-0.0001	-0.0001	0.0000
H25	2.756	2.010	-1.396	0.0000	-0.0002	-0.0001
H26	4.478	6.035	0.227	0.0005	0.0000	0.0001
H27	0.674	11.535	1.426	0.0000	0.0000	0.0000
H28	3.501	10.199	1.780	0.0002	-0.0001	0.0001
H29	-2.777	9.496	-0.721	0.0000	-0.0001	0.0000
H30	-4.481	5.473	-2.334	-0.0001	-0.0001	0.0000
H31	-3.068	-1.672	1.321	0.0003	-0.0002	-0.0001
H32	-1.978	-4.617	4.750	-0.0001	0.0002	0.0000

COCC/C=C/Cl:

atom	x (bohr)	y (bohr)	z (bohr)	Fx (hartree/bohr)	Fy (hartree/bohr)	Fz (hartree/bohr)
C1	-0.212	4.580	1.998	-0.0001	-0.0005	0.0004
O2	-1.073	2.155	1.318	0.0005	0.0008	0.0000
C3	-0.155	1.421	-1.072	-0.0008	-0.0007	0.0015
C4	-1.075	-1.243	-1.603	-0.0188	0.0180	0.0624
C5	-0.062	-3.110	0.263	-0.0005	0.0004	0.0020
C6	1.315	-5.092	-0.428	0.0001	0.0001	-0.0001
Cl7	2.512	-7.251	1.713	-0.0001	0.0002	-0.0002
H8	-0.818	5.999	0.623	-0.0001	0.0003	-0.0003
H9	1.850	4.627	2.134	0.0000	0.0000	0.0000
H10	-1.022	5.027	3.830	0.0001	0.0001	0.0000
H11	-0.848	2.721	-2.529	0.0001	0.0002	-0.0001
H12	1.917	1.483	-1.090	-0.0001	0.0001	0.0000
H13	-0.570	-1.732	-3.364	0.0193	-0.0187	-0.0666
H14	-3.138	-1.229	-1.522	0.0002	0.0003	0.0012
H15	-0.465	-2.788	2.241	0.0002	-0.0003	-0.0001
H16	1.793	-5.522	-2.364	0.0000	-0.0002	0.0000

NC(=O)[C@H](c1ccccc1)c1ccco1:

atom	x (bohr)	y (bohr)	z (bohr)	Fx (hartree/bohr)	Fy (hartree/bohr)	Fz (hartree/bohr)
N1	-4.893	-0.559	1.213	0.0000	-0.0008	0.0008
C2	-4.057	0.920	-0.694	-0.0002	0.0004	-0.0009
O3	-5.416	1.649	-2.400	0.0006	-0.0003	0.0003
C4	-1.232	1.570	-0.661	-0.0002	-0.0003	-0.0005
C5	0.299	-0.584	-1.822	0.0012	-0.0006	0.0005
C6	-0.669	-1.921	-3.880	0.0656	-0.0162	0.0261
C7	0.738	-3.833	-5.003	0.0006	0.0001	0.0006
C8	3.128	-4.432	-4.091	0.0000	-0.0007	-0.0006
C9	4.104	-3.099	-2.053	0.0006	0.0001	0.0005
C10	2.698	-1.186	-0.924	0.0003	0.0005	0.0004
C11	-0.289	2.390	1.858	0.0001	0.0006	0.0003
C12	0.641	4.623	2.705	-0.0002	-0.0013	0.0006
C13	1.275	4.258	5.314	-0.0003	-0.0003	-0.0006
C14	0.679	1.832	5.854	0.0000	-0.0001	0.0003
O15	-0.276	0.651	3.772	0.0002	0.0005	-0.0004
H16	-3.747	-1.115	2.617	-0.0003	0.0004	-0.0005
H17	-6.717	-1.076	1.203	0.0002	0.0001	0.0000
H18	-1.085	3.210	-1.900	0.0001	0.0000	0.0001
H19	-2.373	-1.489	-4.550	-0.0683	0.0170	-0.0270
H20	-0.038	-4.852	-6.594	0.0000	0.0001	0.0001
H21	4.217	-5.924	-4.962	0.0001	0.0001	0.0000
H22	5.964	-3.544	-1.331	-0.0003	0.0000	-0.0001
H23	3.484	-0.159	0.659	0.0000	-0.0002	-0.0001
H24	0.852	6.314	1.602	0.0001	0.0006	-0.0004
H25	2.065	5.616	6.599	0.0001	0.0002	0.0003
H26	0.808	0.699	7.532	0.0000	0.0000	0.0001

CCC(=O)/C=C\[C@H](O)Cl:

atom	x (bohr)	y (bohr)	z (bohr)	Fx (hartree/bohr)	Fy (hartree/bohr)	Fz (hartree/bohr)
C1	-2.098	5.018	-1.300	-0.0004	0.0003	0.0001
C2	-1.516	2.392	-2.280	-0.0002	-0.0004	0.0002
C3	-0.372	0.678	-0.312	-0.0004	0.0000	-0.0016
O4	0.014	1.436	1.832	0.0002	0.0002	0.0010
C5	0.261	-1.897	-1.203	0.0000	0.0009	0.0016
C6	1.303	-3.823	0.081	-0.0149	0.0606	0.0384
C7	2.058	-4.046	2.805	-0.0008	0.0012	0.0000
O8	0.813	-2.639	4.540	0.0003	-0.0001	0.0005
Cl9	5.491	-3.401	2.780	0.0001	0.0000	-0.0001
H10	-3.443	4.938	0.253	0.0002	0.0000	-0.0002
H11	-2.892	6.184	-2.795	-0.0001	-0.0001	0.0000
H12	-0.395	5.927	-0.595	0.0001	0.0000	0.0001
H13	-3.213	1.451	-2.996	0.0003	0.0002	0.0000
H14	-0.207	2.450	-3.878	0.0001	0.0000	-0.0002
H15	-0.110	-2.217	-3.190	0.0000	-0.0001	-0.0001
H16	1.694	-5.377	-0.907	0.0155	-0.0625	-0.0397
H17	1.970	-6.011	3.386	0.0000	0.0001	-0.0001
H18	0.615	-0.928	3.867	0.0000	-0.0002	0.0000

C=CCC[C@H](CO)B(O)O:

atom	x (bohr)	y (bohr)	z (bohr)	Fx (hartree/bohr)	Fy (hartree/bohr)	Fz (hartree/bohr)
C1	-0.985	5.060	-2.728	0.0004	0.0001	0.0000
C2	0.870	3.386	-3.032	-0.0002	0.0004	0.0001
C3	0.484	0.627	-3.520	0.0002	-0.0003	0.0004
C4	1.556	-1.018	-1.381	0.0000	0.0005	0.0001
C5	0.071	-0.785	1.093	-0.0002	0.0006	0.0001
C6	1.765	-1.427	3.332	0.0008	0.0003	0.0001
O7	0.456	-0.781	5.608	0.0003	-0.0002	0.0006
B8	-2.510	-2.353	1.169	0.0022	0.0006	-0.0027
O9	-3.815	-2.655	3.351	-0.0006	-0.0003	0.0004
O10	-3.553	-3.480	-0.907	0.0361	0.0062	-0.0591
H11	-2.947	4.497	-2.839	-0.0003	-0.0001	0.0000
H12	-0.593	7.031	-2.367	0.0000	-0.0001	0.0000
H13	2.818	4.016	-2.897	0.0001	-0.0001	0.0000
H14	-1.534	0.277	-3.775	-0.0002	0.0004	-0.0001
H15	1.419	0.113	-5.286	0.0002	-0.0001	-0.0003
H16	3.522	-0.448	-1.076	-0.0001	-0.0002	-0.0001
H17	1.634	-2.990	-1.996	0.0001	-0.0001	0.0001
H18	-0.432	1.213	1.337	0.0002	-0.0001	-0.0001
H19	3.523	-0.346	3.216	-0.0003	-0.0002	0.0001
H20	2.246	-3.439	3.335	0.0000	-0.0001	0.0001
H21	1.452	-1.307	7.026	-0.0003	0.0001	-0.0005
H22	-2.884	-1.922	4.734	0.0000	0.0001	0.0001
H23	-2.458	-3.250	-2.550	-0.0384	-0.0073	0.0608

C=C(S)[C@H]1CO1:

atom	x (bohr)	y (bohr)	z (bohr)	Fx (hartree/bohr)	Fy (hartree/bohr)	Fz (hartree/bohr)
C1	-0.448	1.976	-2.805	0.0002	0.0001	-0.0005
C2	-1.066	1.174	-0.499	-0.0001	-0.0006	0.0006
S3	-4.195	1.411	0.633	0.0000	0.0002	-0.0001
C4	0.816	0.173	1.326	0.0009	0.0008	0.0007
C5	1.792	-2.408	1.057	0.0384	0.0656	0.0982
O6	3.289	-0.264	0.382	0.0006	0.0022	-0.0001
H7	-1.867	2.641	-4.111	-0.0001	0.0001	-0.0001
H8	1.511	1.973	-3.377	-0.0001	0.0000	0.0001
H9	-4.160	-0.711	2.009	0.0000	-0.0001	0.0001
H10	0.746	0.990	3.204	0.0001	0.0000	-0.0002
H11	2.435	-3.426	2.710	0.0001	0.0014	0.0011
H12	1.224	-3.395	-0.338	-0.0401	-0.0698	-0.0998

CSC1=CCC[C@H]1CC(=O)O:

atom	x (bohr)	y (bohr)	z (bohr)	Fx (hartree/bohr)	Fy (hartree/bohr)	Fz (hartree/bohr)
C1	-5.066	2.866	-3.649	-0.0003	0.0004	-0.0002
S2	-3.287	3.303	-0.795	0.0001	0.0000	0.0001
C3	-1.830	0.369	-0.508	-0.0003	0.0000	-0.0005
C4	-2.021	-1.694	-1.964	-0.0003	0.0005	-0.0001
C5	-0.334	-3.781	-1.016	-0.0009	0.0002	0.0006
C6	0.360	-2.885	1.663	-0.0626	0.0190	-0.0197
C7	0.063	0.008	1.606	-0.0011	0.0001	0.0005
C8	2.527	1.369	0.985	-0.0005	0.0002	-0.0002
C9	4.387	1.280	3.128	0.0002	-0.0001	-0.0005
O10	3.938	0.642	5.263	-0.0002	-0.0003	0.0005
O11	6.707	2.045	2.391	0.0004	0.0002	0.0001
H12	-6.436	1.351	-3.420	0.0000	-0.0002	0.0000
H13	-6.056	4.630	-4.004	0.0001	-0.0002	0.0001
H14	-3.814	2.454	-5.227	0.0001	-0.0001	0.0000
H15	-3.170	-1.857	-3.643	0.0000	0.0001	-0.0001
H16	1.336	-3.976	-2.218	0.0003	0.0000	-0.0002
H17	-1.271	-5.616	-1.000	0.0000	0.0002	-0.0001
H18	-0.985	-3.668	3.009	-0.0015	0.0004	-0.0003
H19	2.092	-3.420	2.210	0.0662	-0.0200	0.0205
H20	-0.644	0.726	3.404	0.0001	0.0000	-0.0004
H21	2.182	3.361	0.557	0.0001	-0.0004	0.0001
H22	3.413	0.567	-0.696	0.0002	0.0000	0.0000
H23	7.761	1.976	3.878	-0.0002	0.0001	-0.0002